Electron affinities of radicals, calculated (gas phase, 298.15 K, ±1.9 kJ/mol)

radical,anion,electron affinity (kJ/mol)
CC(C)([S])CF,CC(C)([S-])CF,237
[O]c1cncc(Cl)c1,[O-]c1cncc(Cl)c1,281
[C]#CCOc1cccc([N+](=O)[O-])c1,[C-]#CCOc1cccc([N+](=O)[O-])c1,356